Calculated bonds broken and formed (gas phase, 298.15 K, bond dissociation enthalpies in kJ/mol, machine-learned potential, ±1.9 kJ/mol)

CC(=O)ON=CO + Cl → O=C(CCl)ON=CO + [H][H]; broken C-H in CC(=O)ON=CO 413.2, Cl-H in Cl 431.1; formed C-Cl in O=C(CCl)ON=CO 318.2, H-H in [H][H] 435.4; ΔH 844.3 - 753.6 = 90.7 kJ/mol